Relaxed molecules, calculated positions (Å). Atoms in no particular order

| atom | x (Å) | y (Å) | z (Å) |
| --- | --- | --- | --- |
| H1 | 0.528 | 1.232 | 2.453 |
| H2 | 1.790 | -0.023 | -1.324 |
| C3 | 1.174 | -0.011 | 0.805 |
| H4 | 2.808 | 1.381 | 0.465 |
| H5 | 2.859 | 0.573 | 2.036 |
| H6 | -0.025 | -1.714 | 1.472 |
| O7 | -3.545 | 0.751 | -0.218 |
| C8 | -0.215 | -0.498 | -1.304 |
| C9 | -1.571 | -0.749 | -0.735 |
| H10 | 1.671 | -2.089 | 1.179 |
| H11 | 3.315 | -0.310 | 0.575 |
| H12 | -1.912 | 0.611 | -2.913 |
| H13 | -4.139 | 1.418 | -0.572 |
| C14 | 0.989 | -1.329 | 1.563 |
| H15 | 0.410 | 2.017 | 0.874 |
| H16 | 0.595 | -0.404 | -3.043 |
| C17 | 0.926 | -0.186 | -0.683 |
| B18 | -2.615 | 0.375 | -1.139 |
| H19 | 1.201 | -1.185 | 2.624 |
| H20 | -1.535 | -0.856 | 0.343 |
| C21 | 2.628 | 0.435 | 0.979 |
| O22 | -0.278 | -0.587 | -2.687 |
| C23 | 0.273 | 1.074 | 1.403 |
| H24 | -0.781 | 0.812 | 1.353 |
| O25 | -2.621 | 0.963 | -2.365 |
| H26 | -1.934 | -1.699 | -1.141 |

SMILES: CC(C)(C)/C=C(/O)CB(O)O

| atom | x (Å) | y (Å) | z (Å) |
| --- | --- | --- | --- |
| H1 | 0.137 | -0.879 | -1.042 |
| O2 | 2.037 | 0.735 | -1.279 |
| H3 | 3.366 | 2.218 | -1.061 |
| C4 | -2.476 | -1.697 | -0.572 |
| C5 | 0.304 | 0.658 | 0.346 |
| C6 | 2.141 | 2.419 | 0.369 |
| C7 | 1.518 | 1.204 | -0.281 |
| H8 | -2.235 | -1.640 | -1.623 |
| H9 | -3.524 | -1.610 | -0.335 |
| H10 | 2.384 | 2.164 | 1.406 |
| H11 | -2.087 | -3.065 | 1.129 |
| H12 | -0.803 | -3.089 | -0.163 |
| C13 | -0.301 | -0.426 | -0.157 |
| O14 | 3.279 | 2.837 | -0.322 |
| C15 | -1.624 | -2.560 | 0.296 |
| H16 | -1.924 | -0.589 | 1.270 |
| H17 | 1.387 | 3.214 | 0.401 |
| C18 | -1.501 | -1.053 | 0.391 |
| H19 | -0.078 | 1.157 | 1.228 |

SMILES: O=C(/C=C/C1CC1)CO

| atom | x (Å) | y (Å) | z (Å) |
| --- | --- | --- | --- |
| N1 | -0.913 | -0.504 | -0.328 |
| C2 | 1.017 | 0.975 | 3.598 |
| Si3 | -2.602 | -1.633 | -2.356 |
| C4 | 0.881 | 0.257 | -1.380 |
| S5 | -0.159 | 0.231 | 2.599 |
| C6 | 0.760 | 0.530 | 1.169 |
| H7 | -2.568 | -1.462 | -3.819 |
| C8 | 1.929 | 1.180 | 1.478 |
| C9 | 2.073 | 1.433 | 2.867 |
| C10 | -1.122 | -0.774 | -1.664 |
| H11 | 1.838 | 0.711 | -1.571 |
| H12 | -2.605 | -3.074 | -2.030 |
| H13 | 2.654 | 1.465 | 0.731 |
| H14 | 0.152 | -0.356 | -3.394 |
| C15 | -0.003 | -0.300 | -2.330 |
| C16 | 0.290 | 0.120 | -0.138 |
| H17 | -3.844 | -1.050 | -1.806 |
| H18 | 0.860 | 1.032 | 4.662 |
| H19 | -1.562 | -0.717 | 0.408 |
| H20 | 2.923 | 1.935 | 3.304 |

SMILES: [SiH3]c1ccc(-c2cccs2)[nH]1